# Geometry, computed (gas phase, Å, at the energy minimum)

37
C11H21ClNOPS
C 0.568 -1.812 2.992
C 0.705 1.157 -1.364
H 1.237 -2.537 3.453
C 3.295 1.633 -1.144
C 1.586 0.242 0.852
H 0.991 -1.618 -0.985
H 0.262 2.068 -1.774
C 1.260 1.489 0.037
H -2.417 0.924 -3.252
C 0.099 -1.166 -0.545
O 0.782 -1.918 1.594
C -2.483 1.583 -2.387
H 3.920 0.875 -0.682
H -0.673 -1.935 -0.536
H -0.998 -2.051 4.451
H 2.199 3.199 -0.508
H 0.863 -0.820 3.348
H -1.143 -3.110 3.041
H -3.512 1.925 -2.273
P -1.962 0.738 -0.846
H 0.526 2.091 0.577
H -0.447 -0.280 1.335
C -0.870 -2.110 3.370
N 2.467 2.289 -0.154
Cl -2.958 -1.724 -2.424
H -1.557 -1.397 2.914
H 1.865 0.551 1.859
C -3.044 -0.746 -0.922
C 0.432 -0.748 0.873
H -0.470 -0.307 -2.431
S 2.185 0.791 -2.367
H -2.808 -1.416 -0.098
H -1.859 2.459 -2.553
H 3.925 2.355 -1.654
H 2.442 -0.278 0.418
C -0.332 0.026 -1.399
H -4.077 -0.423 -0.817
SMILES: CCO[C@@H]1C[C@@H]([P@@](C)CCl)[C@@H]2SCN[C@@H]2C1

37
C12H18N4O3
C -0.771 -1.314 1.306
H 3.810 -3.575 -0.717
H -0.878 1.851 -1.609
H -0.180 1.813 1.354
N 3.144 -3.498 -2.669
C -0.167 1.716 -0.789
C -1.539 3.249 0.591
C 0.461 0.329 -0.847
C 3.011 -3.324 -1.390
C 1.556 -3.206 1.221
H 1.047 0.200 -1.757
H 0.598 2.488 -0.875
H 1.251 -2.700 2.132
H -1.998 5.617 1.621
C 1.716 -2.778 -1.127
H 2.634 -3.340 1.256
O -0.652 4.185 0.953
H 1.156 0.227 -0.010
H -0.339 6.156 1.236
N -1.964 0.898 0.751
N 1.085 -2.650 -2.268
H -0.833 -2.848 -0.249
C -1.638 -0.454 0.364
O -2.681 3.489 0.290
C -0.209 -1.995 0.044
H -2.795 1.226 0.275
H 1.078 -4.191 1.189
O 1.977 -3.082 -3.232
N 1.192 -2.380 0.080
H -1.032 -0.938 -1.759
H -0.004 -0.707 1.787
H -2.573 -0.975 0.164
H -1.500 5.782 -0.070
C -0.617 -0.746 -0.773
C -0.911 1.878 0.544
H -1.275 -1.924 2.052
C -1.164 5.523 0.931
SMILES: COC(=O)[C@@H]1CC[C@@H]2[C@@H](C[C@@H]2N(C)c2cnon2)N1

37
C12H18N4O3
H 3.220 -1.346 4.869
H 0.410 -2.402 1.166
C -0.424 -0.339 -0.350
H 2.945 0.258 5.606
H -0.887 1.216 1.036
O 1.082 -2.370 3.840
N 0.919 0.284 1.596
N -0.362 2.673 -5.519
C 0.993 -1.214 3.519
C -1.203 -0.769 -3.220
H -1.714 1.207 -1.247
N -0.489 0.419 -2.776
H -2.208 -0.865 0.728
C 2.474 -0.643 5.230
N -0.560 2.732 -3.266
H 1.346 1.363 -1.052
H -0.313 0.622 -5.751
H 0.493 -0.830 -0.690
C 0.362 1.614 -0.658
C -0.385 1.454 -5.074
H 1.880 -1.119 6.004
C 0.016 0.776 0.581
O -0.459 3.477 -4.425
C -0.499 1.481 -3.649
C -1.294 -1.343 0.367
H 0.223 2.689 -0.623
H -0.931 -1.601 -2.576
O 1.634 -0.217 4.151
H -0.716 -0.162 2.880
H -2.290 -0.637 -3.187
C 0.134 -0.673 2.395
C -0.431 -1.821 1.549
C -0.720 0.763 -1.386
H -1.586 -2.198 -0.245
H 1.247 1.022 2.207
H -0.995 -2.479 2.208
H -0.911 -1.022 -4.236
SMILES: COC(=O)[C@@H]1CC[C@@H]2[C@H](C[C@H]2N(C)c2cnon2)N1

37
C12H18N4O3
H 0.729 -0.907 0.401
H -0.072 -3.157 0.630
N -0.863 3.046 0.693
H 2.653 2.331 1.910
C 1.211 3.685 0.229
C -1.432 0.302 -0.598
H -2.944 -1.221 -0.667
H -0.514 0.587 -1.121
H -2.162 1.096 -0.746
C 0.160 -2.292 -1.744
H 1.802 -1.360 -3.578
C -1.980 -1.029 -1.143
O -0.104 -1.956 -3.013
O -0.829 4.229 -0.019
C -1.143 0.000 0.852
C -0.169 -1.155 0.980
C 0.387 2.689 0.839
C 0.088 -0.709 2.424
C -0.330 0.724 1.961
H 1.413 -3.055 -3.911
H -1.663 -3.142 -1.169
H -2.074 -0.308 1.337
H 2.281 3.745 0.143
O 1.251 -2.638 -1.365
N -0.753 -2.409 0.555
C -1.093 -2.260 -0.864
H 1.605 2.087 3.316
H -2.150 -0.970 -2.216
H -0.911 1.314 2.675
N 0.785 1.513 1.441
C 1.914 1.669 2.352
H -0.671 -1.095 3.102
H 1.075 -0.865 2.852
H 2.389 0.708 2.519
C 1.019 -2.042 -3.898
N 0.454 4.607 -0.282
H 0.642 -1.763 -4.875
SMILES: COC(=O)[C@@H]1CC[C@@H]2[C@H](N(C)c3cnon3)C[C@H]2N1

58
C20H35NO2
N -1.113 4.014 1.687
H 1.327 4.189 1.631
C -0.301 2.824 1.461
H 0.319 0.486 2.358
H 1.759 -6.303 0.277
C 1.052 -3.494 -1.746
C 0.948 -0.003 1.616
H -3.110 0.361 -2.057
H 3.056 0.329 1.935
H -1.467 6.673 3.485
H -1.683 4.370 0.941
C 1.938 -5.526 -0.490
H -1.240 1.629 -2.202
H -0.364 0.153 -2.452
H -1.909 1.626 0.704
O -0.372 4.316 3.795
C -1.997 5.872 2.978
H 2.106 -3.203 -1.727
C 0.137 -0.292 0.340
H -0.355 2.273 2.397
H -1.266 2.797 -0.424
H 1.005 -3.448 -3.910
H 1.374 3.258 0.145
C 2.235 0.817 1.407
H -2.355 6.223 2.013
H -3.253 -2.002 -1.885
H 1.207 -0.968 2.055
H 1.778 -0.864 -0.944
C -0.975 2.049 0.323
H 1.935 2.258 2.973
H -1.485 -3.522 -1.645
H 1.397 -5.029 -3.235
C 2.169 2.260 1.904
C -1.265 -2.514 -1.285
H -0.804 -0.741 0.671
H 0.274 -1.691 -2.508
C -2.296 -0.128 -1.520
H -0.266 -4.438 -3.194
H -2.853 5.596 3.591
H 0.761 -4.023 0.357
C 0.780 -4.142 -3.100
H -2.022 -1.594 -3.059
H -2.584 -0.102 -0.466
H 3.163 2.701 1.809
H 0.747 1.420 -0.784
C -1.080 4.678 2.869
C -0.999 0.672 -1.735
O 2.959 -5.536 -1.133
H 1.335 -2.034 0.260
C 1.172 3.192 1.218
C 0.218 -2.209 -1.548
C 0.913 -1.343 -0.475
C 0.843 -4.504 -0.624
H 2.520 0.810 0.352
H -0.096 -5.055 -0.747
H -1.469 -2.536 -0.211
C -0.199 0.976 -0.457
C -2.250 -1.580 -1.989
SMILES: CC(=O)N[C@@H]1CCCC[C@@H]2C[C@@H]([C@H](C)CC=O)CCCC[C@H]2C1

58
C20H35NO2
N 0.788 1.358 -3.791
H -3.665 0.023 -0.516
H -3.837 1.604 -1.244
H 3.617 2.052 -4.886
H 2.565 0.843 1.691
H -1.167 -2.455 3.024
H 0.305 1.527 3.610
H 3.195 0.540 -5.677
H -0.986 -0.385 -0.411
C -0.988 -3.011 0.955
H -3.338 0.098 -2.982
H -1.796 -2.377 0.594
H 1.134 -3.094 3.674
H -0.703 -4.841 3.687
H 0.096 2.630 1.477
H 2.473 2.396 2.476
C 0.883 -0.546 3.322
H -1.970 -0.594 1.785
H -1.741 2.367 -0.394
C 0.135 -1.044 2.080
C -3.106 0.830 -0.998
H 1.520 2.883 0.505
C 0.711 -3.444 2.729
C 0.454 1.120 -0.046
H 0.299 -0.801 4.215
C 2.075 0.956 -3.923
C -2.509 0.282 -2.296
H -2.055 -0.696 -2.122
H -0.057 2.766 -1.381
H -1.767 2.225 -2.920
C 1.864 1.559 2.131
H 1.515 -3.519 1.995
H 1.826 -1.089 3.406
C 0.947 2.110 1.024
H 1.871 1.097 4.222
C 2.785 1.412 -5.174
H 2.138 1.955 -5.860
H -1.048 0.750 2.379
H -1.391 -4.017 1.082
H -0.222 -3.059 0.179
H -1.550 0.925 -4.076
C -1.004 -0.089 1.685
C -1.487 1.171 -3.013
H 0.856 -1.080 1.258
C -0.384 -2.481 2.255
H 1.527 2.061 -1.602
C -0.907 0.471 0.265
H 1.196 0.320 -0.119
C 0.483 1.815 -1.414
H -2.610 1.640 0.922
H 0.193 -0.061 -2.432
O 2.629 0.270 -3.078
O 0.578 -5.838 2.508
C 1.201 0.950 3.372
H 0.374 1.923 -4.510
C -2.094 1.409 -0.012
C -0.009 0.997 -2.620
C 0.158 -4.814 2.990
SMILES: CC(=O)N[C@@H]1CCCC[C@@H]2C[C@H]([C@@H](C)CC=O)CCCC[C@@H]2C1